A distorted molecule: computed positions (bohr), relaxed positions (bohr), forces (hartree/bohr, ±0.00018) and work on the way back, half of force times distance (hartree); atoms in the order of the SMILES, hydrogens last

Cc1ccc([C@H]2OCOO2)cc1:

atom x y z x0 y0 z0 Fx Fy Fz work
C1 2.768 6.351 1.672 2.726 6.385 1.706 -0.0721 0.0054 0.0770 0.0029
C2 1.735 3.919 0.754 1.696 3.895 0.815 -0.0044 -0.0112 0.0319 0.0012
C3 1.074 1.951 2.489 1.106 1.974 2.522 0.0187 0.0382 0.0719 0.0019
C4 0.086 -0.277 1.780 0.144 -0.322 1.695 0.0044 -0.0277 -0.0538 0.0030
C5 -0.136 -0.652 -0.971 -0.245 -0.736 -0.870 -0.0316 -0.0386 0.1083 0.0088
C6 -1.332 -3.040 -1.709 -1.341 -3.171 -1.786 -0.0142 -0.0401 -0.0256 0.0037
O7 -0.341 -5.309 -0.488 -0.391 -5.301 -0.470 -0.0212 0.0128 -0.0011 0.0006
C8 -2.595 -6.729 0.055 -2.530 -6.803 0.067 0.0136 -0.0437 0.0118 0.0021
O9 -4.463 -5.910 -1.547 -4.467 -5.878 -1.499 0.0014 0.0233 -0.0047 0.0003
O10 -4.042 -3.197 -1.085 -3.968 -3.183 -1.256 0.0162 0.0132 -0.0119 0.0017
C11 0.305 1.257 -2.488 0.345 1.159 -2.593 0.0111 0.0123 -0.0745 0.0035
C12 1.358 3.510 -1.741 1.304 3.454 -1.753 -0.0002 0.0132 -0.0073 -0.0003
H13 4.364 6.791 0.767 4.483 6.844 0.736 0.0645 0.0211 -0.0315 0.0049
H14 1.358 7.910 1.446 1.391 7.906 1.325 0.0109 -0.0116 -0.0057 0.0005
H15 3.018 6.347 3.841 3.097 6.356 3.728 0.0041 -0.0042 -0.0356 0.0022
H16 1.420 2.318 4.725 1.412 2.280 4.521 -0.0083 -0.0066 -0.0585 0.0061
H17 -0.282 -1.917 2.975 -0.290 -1.807 3.030 -0.0001 0.0114 0.0006 0.0006
H18 -1.136 -3.341 -3.770 -1.053 -3.437 -3.814 -0.0043 0.0011 0.0080 -0.0004
H19 -2.315 -8.839 -0.475 -2.205 -8.762 -0.461 -0.0003 0.0353 0.0152 0.0014
H20 -3.252 -6.407 2.055 -3.037 -6.603 2.057 0.0136 -0.0063 -0.0170 0.0021
H21 0.042 0.936 -4.505 0.059 0.837 -4.592 -0.0017 0.0021 0.0018 -0.0002
H22 1.812 4.936 -3.133 1.763 4.917 -3.108 -0.0002 0.0005 0.0007 0.0000

Sum of the work: 0.0467 hartree. Energy above the relaxed shape: 0.0473 hartree